Bonds broken and formed (computed, isolated molecules, 298.15 K, bond dissociation enthalpies in kJ/mol, from a machine-learned potential, ±2 kJ/mol)

CC(=O)C(O)C(=O)OCC(C)(C)C + N → CC(=O)C(N)O + CC(C)(C)COC=O
Broken: C-C in CC(=O)C(O)C(=O)OCC(C)(C)C 301, N-H in N 449
Formed: C-N in CC(=O)C(N)O 306, C-H in CC(C)(C)COC=O 413
ΔH = 750 - 719 = 31 kJ/mol

CC(CCN)C1CC1 + S → CC(S)CCN + C1CC1
Broken: C-C in CC(CCN)C1CC1 406, S-H in S 380
Formed: C-S in CC(S)CCN 311, C-H in C1CC1 455
ΔH = 786 - 766 = 20 kJ/mol